## Conformers (calculated, isolated molecules, atoms numbered as in the SMILES, hydrogens last, from a machine-learned potential, ±0.1 kcal/mol)

### C[C@H]1CNc2ncncc2[C@@H]1S(N)(=O)=O

| conformer | shape | ΔE (kcal/mol) |
| --- | --- | --- |
| 1 | C10-C11-S12-N13 63°; C11-S12-N13-H26 -110° | 0.00 |
| 2 | C10-C11-S12-N13 -49°; C11-S12-N13-H26 99° | 0.86 |
| 3 | C10-C11-S12-N13 174°; C11-S12-N13-H26 121° | 1.33 |

### C[C@H]1CNc2nnsc2[C@@](/C=N/OC(=O)O)(CS)C1

| conformer | shape | ΔE (kcal/mol) |
| --- | --- | --- |
| 1 | C9-C10-C11-N12 141°; C11-N12-O13-C14 150°; N12-O13-C14-O15 -8°; O13-C14-O16-H28 177°; C9-C10-C17-S18 -60° | 0.00 |
| 2 | C9-C10-C11-N12 3°; C11-N12-O13-C14 -179°; N12-O13-C14-O15 -179°; O13-C14-O16-H28 0°; C9-C10-C17-S18 -178°; hydrogen bond O16-H···N12 1.87 Å | 0.82 |
| 3 | C9-C10-C11-N12 134°; C11-N12-O13-C14 -178°; N12-O13-C14-O15 1°; O13-C14-O16-H28 -180°; C9-C10-C17-S18 70° | 0.89 |
| 4 | C9-C10-C11-N12 5°; C11-N12-O13-C14 176°; N12-O13-C14-O15 180°; O13-C14-O16-H28 0°; C9-C10-C17-S18 -63°; hydrogen bond O16-H···N12 1.87 Å | 0.94 |
| 5 | C9-C10-C11-N12 -138°; C11-N12-O13-C14 -173°; N12-O13-C14-O15 2°; O13-C14-O16-H28 -179°; C9-C10-C17-S18 66° | 1.10 |

### C[C@H]1CO[C@H](C#N)C[C@@]1(CN)B(O)O

| conformer | shape | ΔE (kcal/mol) |
| --- | --- | --- |
| 1 | C8-C9-C10-N11 65°; C9-C10-N11-H26 165°; C8-C9-B12-O13 -172°; C9-B12-O13-H28 175°; C9-B12-O14-H29 -176°; C1 on C2 equatorial; C6 on C5 equatorial; C10 on C9 equatorial; B12 on C9 axial | 0.00 |
| 2 | C8-C9-C10-N11 174°; C9-C10-N11-H26 165°; C8-C9-B12-O13 -102°; C9-B12-O13-H28 175°; C9-B12-O14-H29 -178°; C1 on C2 equatorial; C6 on C5 equatorial; C10 on C9 equatorial; B12 on C9 axial; hydrogen bond N11-H···O13 2.30 Å | 2.22 |
| 3 | C8-C9-C10-N11 163°; C9-C10-N11-H26 -85°; C8-C9-B12-O13 97°; C9-B12-O13-H28 -179°; C9-B12-O14-H29 175°; C1 on C2 equatorial; C6 on C5 equatorial; C10 on C9 equatorial; B12 on C9 axial | 2.25 |
| 4 | C8-C9-C10-N11 -62°; C9-C10-N11-H26 -163°; C8-C9-B12-O13 11°; C9-B12-O13-H28 -177°; C9-B12-O14-H29 178°; C1 on C2 equatorial; C6 on C5 equatorial; C10 on C9 equatorial; B12 on C9 axial | 2.41 |

### C[C@H]1CO[C@@H](C#N)C[C@]1(CN)B(O)O

| conformer | shape | ΔE (kcal/mol) |
| --- | --- | --- |
| 1 | C8-C9-C10-N11 177°; C9-C10-N11-H26 169°; C8-C9-B12-O13 158°; C9-B12-O13-H28 -6°; C9-B12-O14-H29 179°; C1 on C2 axial; C6 on C5 equatorial; C10 on C9 equatorial; B12 on C9 axial; hydrogen bond O13-H···N11 1.85 Å | 0.00 |
| 2 | C8-C9-C10-N11 173°; C9-C10-N11-H26 160°; C8-C9-B12-O13 173°; C9-B12-O13-H28 -13°; C9-B12-O14-H29 2°; C1 on C2 axial; C6 on C5 equatorial; C10 on C9 equatorial; B12 on C9 axial; hydrogen bond O13-H···N11 1.92 Å | 6.33 |
| 3 | C8-C9-C10-N11 -74°; C9-C10-N11-H26 73°; C8-C9-B12-O13 -174°; C9-B12-O13-H28 -176°; C9-B12-O14-H29 176°; C1 on C2 axial; C6 on C5 equatorial; C10 on C9 equatorial; B12 on C9 axial | 6.54 |
| 4 | C8-C9-C10-N11 -75°; C9-C10-N11-H26 146°; C8-C9-B12-O13 -11°; C9-B12-O13-H28 177°; C9-B12-O14-H29 178°; C1 on C2 axial; C6 on C5 equatorial; C10 on C9 equatorial; B12 on C9 axial | 8.04 |
| 5 | C8-C9-C10-N11 -77°; C9-C10-N11-H26 -175°; C8-C9-B12-O13 14°; C9-B12-O13-H28 177°; C9-B12-O14-H29 -176° | 9.74 |

### C[C@H]1CO[C@@H](C#N)C[C@@]1(CN)B(O)O

| conformer | shape | ΔE (kcal/mol) |
| --- | --- | --- |
| 1 | C8-C9-C10-N11 57°; C9-C10-N11-H26 -78°; C8-C9-B12-O13 106°; C9-B12-O13-H28 -175°; C9-B12-O14-H29 -6°; C1 on C2 equatorial; C6 on C5 axial; C10 on C9 equatorial; B12 on C9 axial; hydrogen bond O14-H···N11 1.88 Å | 0.00 |
| 2 | C8-C9-C10-N11 172°; C9-C10-N11-H26 -164°; C8-C9-B12-O13 -140°; C9-B12-O13-H28 -2°; C9-B12-O14-H29 180°; C1 on C2 equatorial; C6 on C5 axial; C10 on C9 equatorial; B12 on C9 axial; hydrogen bond O13-H···N11 1.84 Å | 4.11 |
| 3 | C8-C9-C10-N11 51°; C9-C10-N11-H26 51°; C8-C9-B12-O13 -55°; C9-B12-O13-H28 176°; C9-B12-O14-H29 -177°; C1 on C2 equatorial; C6 on C5 axial; C10 on C9 equatorial; B12 on C9 axial; hydrogen bond N11-H···O13 2.27 Å | 6.46 |
| 4 | C8-C9-C10-N11 157°; C9-C10-N11-H26 -87°; C8-C9-B12-O13 118°; C9-B12-O13-H28 -174°; C9-B12-O14-H29 174°; C1 on C2 equatorial; C6 on C5 axial; C10 on C9 equatorial; B12 on C9 axial | 6.59 |
| 5 | C8-C9-C10-N11 70°; C9-C10-N11-H26 86°; C8-C9-B12-O13 -163°; C9-B12-O13-H28 -177°; C9-B12-O14-H29 180°; C1 on C2 axial; C6 on C5 equatorial; C10 on C9 axial; B12 on C9 equatorial | 7.89 |

### C[C@H]1CO[C@H](C(=O)OC2CCC2)C1

| conformer | shape | ΔE (kcal/mol) |
| --- | --- | --- |
| 1 | O4-C5-C6-O7 -23°; C5-C6-O8-C9 174°; C6-O8-C9-C10 -176° | 0.00 |
| 2 | O4-C5-C6-O7 -24°; C5-C6-O8-C9 176°; C6-O8-C9-C10 80° | 0.06 |
| 3 | O4-C5-C6-O7 164°; C5-C6-O8-C9 -178°; C6-O8-C9-C10 77° | 0.39 |
| 4 | O4-C5-C6-O7 164°; C5-C6-O8-C9 -179°; C6-O8-C9-C10 -178° | 0.40 |
| 5 | O4-C5-C6-O7 145°; C5-C6-O8-C9 -178°; C6-O8-C9-C10 -179° | 0.49 |